Tautomers, calculated (gas phase, 298.15 K, from a machine-learned potential, ±0.5 kcal/mol)

tautomer A	tautomer B	ΔH (A to B) (kcal/mol)	ΔG (A to B) (kcal/mol)
Cc1ccc(NC(N)=S)cc1	Cc1ccc(NC(=N)S)cc1	12.1	11.7
Cc1ccc(NC(N)=S)cc1	Cc1ccc(N=C(N)S)cc1	8.4	8.1
CC(=O)C=C(O)Br	C=C(O)CC(=O)Br	6.3	6.0
CC(=O)C=C(O)Br	CC(O)=CC(=O)Br	-7.6	-7.3
CC(=O)C=C(O)Br	C=C(O)C=C(O)Br	18.8	19.1
CC(=O)C=C(O)Br	CC(=O)CC(=O)Br	-4.1	-5.2
CNC(C(=O)O)c1ccc(N)cc1	CNC(=C(O)O)c1ccc(N)cc1	19.4	19.3
CC(C)CC=CC(=O)CCl	CC(C)CC=CC(O)=CCl	5.2	5.5
CC(C)CC=CC(=O)CCl	CC(C)C=CCC(O)=CCl	8.2	8.6
CC(C)CC=CC(=O)CCl	CC(C)C=CC=C(O)CCl	5.4	5.4
CC(C)CC=CC(=O)CCl	CC(C)C=CCC(=O)CCl	1.7	1.4
CC(=O)C1CCCC(C(C)C)O1	CC(O)=C1CCCC(C(C)C)O1	8.0	8.2
CC(=O)C1CCCC(C(C)C)O1	C=C(O)C1CCCC(C(C)C)O1	10.8	11.3
CS(=O)C1C(=O)NC1CN	CS(=O)C1=C(O)NC1CN	26.8	26.7
CS(=O)C1C(=O)NC1CN	CS(=O)C1C(O)=NC1CN	15.5	15.7
CC(=O)OC(O)S	C=C(O)OC(O)S	26.8	27.0
COC(=O)C1CCN(CN)CC1	COC(O)=C1CCN(CN)CC1	27.7	27.3
C=CCNC=CC#N	C=CCN=CCC#N	4.2	3.7
c1n[nH]c2c1CCC2	c1[nH]nc2c1CCC2	-1.3	-1.3
CN(C)C(=O)C(=O)Cc1ccccc1	CN(C)C(=O)C(O)=Cc1ccccc1	4.0	5.0
CC(=O)COC(=O)CO	C=C(O)COC(O)C=O	30.2	31.4
CC(=O)COC(=O)CO	CC(O)=COC(O)=CO	35.9	36.2
CC(=O)COC(=O)CO	C=C(O)COC(O)=CO	37.9	38.9
CC(=O)COC(=O)CO	CC(O)=COC(O)C=O	26.0	27.2